Conformers (calculated, gas phase, atoms numbered as in the SMILES, hydrogens last, from a machine-learned potential, ±0.4 kJ/mol)

**F[C@H](C#C[C@H]1COCC[C@@H]2CCN[C@H]21)Oc1cscn1**

conformer	shape	ΔE (kJ/mol)
1	F1-C2-O15-C16 -74°; C2-O15-C16-C17 162°	0.00
2	F1-C2-O15-C16 -75°; C2-O15-C16-C17 157°	0.45
3	F1-C2-O15-C16 82°; C2-O15-C16-C17 129°	0.52
4	F1-C2-O15-C16 -74°; C2-O15-C16-C17 21°	4.12

**F[C@H](C#C[C@H]1COCC[C@@H]2CCN[C@@H]21)Oc1cscn1**

conformer	shape	ΔE (kJ/mol)
1	F1-C2-O15-C16 -74°; C2-O15-C16-C17 159°	0.00
2	F1-C2-O15-C16 -75°; C2-O15-C16-C17 150°	1.17
3	F1-C2-O15-C16 -73°; C2-O15-C16-C17 18°	3.82
4	F1-C2-O15-C16 -75°; C2-O15-C16-C17 158°	5.30
5	F1-C2-O15-C16 -171°; C2-O15-C16-C17 -161°	7.42

**N#C[C@H]1C[C@H]1/C=C\c1ccc(N)cc1**

conformer	shape	ΔE (kJ/mol)
1	C4-C5-C6-C7 -50°; C6-C7-C8-C9 149°; C10-C11-N12-H23 25°	0.00
2	C4-C5-C6-C7 -50°; C6-C7-C8-C9 148°; C10-C11-N12-H23 -158°	0.16
3	C4-C5-C6-C7 131°; C6-C7-C8-C9 31°; C10-C11-N12-H23 157°	3.24